# Calculated heats of reaction (gas phase, 298.15 K, ±3 kJ/mol)

reaction: type; heat of reaction (kJ/mol); ΔG (kJ/mol); log10 K
C#CCc1cnn[nH]1 + C ⇌ C#C + CCc1cnn[nH]1: exchange of groups with methane; 24; 23; -4.1
C#CCc1cnn[nH]1 + ClCl ⇌ C#CC(Cl)c1cnn[nH]1 + Cl: chlorination of a saturated carbon; -99; -97; 17.0
C#CCc1cnn[nH]1 + C ⇌ C#CC + Cc1cnn[nH]1: exchange of groups with methane; 1; -5; 0.9
C#CCc1cnn[nH]1 + ClCl ⇌ C#CCc1[nH]nnc1Cl + Cl: chlorination of the aromatic ring; -113; -111; 19.4
C#CCn1ccnn1 + O[N+](=O)[O-] ⇌ C#CCn1nncc1[N+](=O)[O-] + O: nitration of the aromatic ring with nitric acid; -90; -84; 14.6
C#CCn1ccnn1 + [H][H] ⇌ C=CCn1ccnn1: hydrogenation of the C#C bond to C=C; -183; -146; 25.5
C#CCn1ccnn1 + ClCl ⇌ C#CCn1cc(Cl)nn1 + Cl: chlorination of the aromatic ring; -109; -107; 18.7
C#CCn1ccnn1 + ClCl ⇌ C#CCn1nncc1Cl + Cl: chlorination of the aromatic ring; -103; -101; 17.6
C=C(C)n1ccnn1 + BrBr ⇌ CC(Br)(CBr)n1ccnn1: addition of bromine to the C=C bond; -100; -51; 9.0
C=C(C)n1ccnn1 + ClCl ⇌ C=C(C)n1nncc1Cl + Cl: chlorination of the aromatic ring; -92; -88; 15.5
C=C(C)n1ccnn1 + O ⇌ CC(CO)n1ccnn1: addition of water to the C=C bond; -37; 11; -1.9
C=C(C)n1ccnn1 + [H][H] ⇌ CC(C)n1ccnn1: hydrogenation of the C=C bond; -121; -86; 15.0
C=CCc1cnn[nH]1 + Cl ⇌ ClCCCc1cnn[nH]1: addition of hydrogen chloride to the C=C bond; -68; -21; 3.7
C=CCc1cnn[nH]1 + ClCl ⇌ C=CC(Cl)c1cnn[nH]1 + Cl: chlorination of a saturated carbon; -114; -111; 19.4
C=CCc1cnn[nH]1 + BrBr ⇌ BrCC(Br)Cc1cnn[nH]1: addition of bromine to the C=C bond; -125; -75; 13.2
C=CCc1cnn[nH]1 + Cl ⇌ CC(Cl)Cc1cnn[nH]1: addition of hydrogen chloride to the C=C bond; -77; -30; 5.3